Computed enthalpies of homolysis of C[Si](C)(C)C=CCO (gas phase, 298.15 K, machine-learned potential, ±0.5 kcal/mol)

| bond | radicals formed | enthalpy of homolysis (kcal/mol) |
| --- | --- | --- |
| C-H | C[Si](C)(C)C=[C]CO + [H] | 107.0 |
| O-H | C[Si](C)(C)C=CC[O] + [H] | 105.3 |
| C-H | C[Si](C)(C)[C]=CCO + [H] | 102.5 |
| C-Si | C[Si](C)C + [CH]=CCO | 102.1 |
| C-H | [CH2][Si](C)(C)C=CCO + [H] | 101.4 |
| C-C | [CH]=C[Si](C)(C)C + [CH2]O | 94.2 |
| C-Si | [CH3] + C[Si](C)C=CCO | 91.2 |
| C-H | C[Si](C)(C)C=C[CH]O + [H] | 79.6 |
| C-O | [CH2]C=C[Si](C)(C)C + [OH] | 78.7 |